## Computed bond dissociation enthalpy by substituent (gas phase, 298.15 K, machine-learned potential, ±2 kJ/mol)

| substituent | molecule | product | bond dissociation enthalpy (kJ/mol) |
| --- | --- | --- | --- |
| dimethylamino | CN(C)c1ccc(C=O)s1 | CN(C)c1[c]cc(C=O)s1 + [H] | 484 |
| H | O=Cc1cccs1 | O=Cc1c[c]cs1 + [H] | 485 |
| formyl | O=Cc1ccc(C=O)s1 | O=Cc1[c]cc(C=O)s1 + [H] | 486 |
| benzyl | O=Cc1ccc(Cc2ccccc2)s1 | O=Cc1c[c]c(Cc2ccccc2)s1 + [H] | 485 |
| hydroxymethyl | O=Cc1ccc(CO)s1 | O=Cc1c[c]c(CO)s1 + [H] | 482 |